## Calculated proton affinities (gas phase, 298.15 K, from a machine-learned potential, ±1.9 kJ/mol)

### C1CSCS1

ion formed: atom, proton affinity (kJ/mol)
C1C[SH+]CS1: S, 822.8

### C1SCC(C2CC2)S1

C1SCC(C2CC2)[SH+]1: S, 845.4
C1SC(C2CC2)C[SH+]1: S, 835.9

### C=C(C)C1CSCS1

C=C(C)C1C[SH+]CS1: S, 834.3
C=C(C)C1CSC[SH+]1: S, 833.2